## Tautomers (computed, gas phase, 298.15 K, ±0.6 kcal/mol)

tautomer A: tautomer B | ΔH (A to B) (kcal/mol) | ΔG (A to B) (kcal/mol)
CC(=O)Nc1cc(C(C)C)ccn1: C=C(O)NC1=CC(=C(C)C)C=CN1 | 49.8 | 48.8
CC(=O)Nc1cc(C(C)C)ccn1: CC(=O)N=c1cc(C(C)C)cc[nH]1 | 7.9 | 8.4
CC(=O)Nc1cc(C(C)C)ccn1: C=C(O)Nc1cc(C(C)C)ccn1 | 21.3 | 22.3
CC(=O)Nc1cc(C(C)C)ccn1: CC(=O)NC1=CC(=C(C)C)C=CN1 | 23.5 | 22.1
CC(=O)Nc1cc(C(F)(F)F)ccn1: C=C(O)Nc1cc(C(F)(F)F)ccn1 | 21.7 | 22.6
CC(=O)Nc1cc(C(F)(F)F)ccn1: CC(=O)N=c1cc(C(F)(F)F)cc[nH]1 | 8.5 | 9.0
CC(=O)Nc1cc(C(F)(F)F)ccn1: CC(O)=Nc1cc(C(F)(F)F)ccn1 | 6.3 | 7.2
CC(=O)Nc1cc(C(F)(F)F)ccn1: C=C(O)N=c1cc(C(F)(F)F)cc[nH]1 | 33.7 | 34.5
CC(=O)Nc1cc(CO)ccn1: C=C(O)Nc1cc(CO)ccn1 | 21.3 | 22.2
CC(=O)Nc1cc(CO)ccn1: CC(=O)N=c1cc(CO)cc[nH]1 | 14.8 | 15.1
CC(=O)Nc1cc(CO)ccn1: CC(O)=Nc1cc(CO)ccn1 | 6.1 | 7.1
CC(=O)Nc1cc(CO)ccn1: C=C(O)N=c1cc(CO)cc[nH]1 | 34.1 | 35.1
CC(=O)Nc1cc(Cc2ccccc2)ccn1: CC(=O)N=c1cc(Cc2ccccc2)cc[nH]1 | 7.6 | 8.2
CC(=O)Nc1cc(Cc2ccccc2)ccn1: C=C(O)N=c1cc(Cc2ccccc2)cc[nH]1 | 34.0 | 34.9
CC(=O)Nc1cc(Cc2ccccc2)ccn1: C=C(O)Nc1cc(Cc2ccccc2)ccn1 | 20.8 | 21.6
CC(=O)Nc1cc(Cc2ccccc2)ccn1: CC(O)=NC1=CC(=Cc2ccccc2)C=CN1 | 30.4 | 30.9
CC(=O)Nc1cc(N)ccn1: C=C(O)Nc1cc(N)ccn1 | 21.5 | 22.3
CC(=O)Nc1cc(N)ccn1: C=C(O)Nc1cc(=N)cc[nH]1 | 45.2 | 45.7
CC(=O)Nc1cc(N)ccn1: CC(=O)N=c1cc(N)cc[nH]1 | 7.6 | 8.2
CC(=O)Nc1cc(N)ccn1: C=C(O)N=c1cc(N)cc[nH]1 | 34.4 | 35.2
CC(=O)Nc1cc(S)ccn1: C=C(O)Nc1cc(S)ccn1 | 21.8 | 22.6
CC(=O)Nc1cc(S)ccn1: CC(O)=Nc1cc(=S)cc[nH]1 | 19.3 | 20.4
CC(=O)Nc1cc(S)ccn1: CC(O)=Nc1cc(S)ccn1 | 6.2 | 7.1
CC(=O)Nc1cc(S)ccn1: C=C(O)NC1=NC=CC(=S)C1 | 39.5 | 40.4